Reaction energies (computed, isolated molecules, 298.15 K, machine-learned potential, ±3 kJ/mol)

reaction	heat of reaction (kJ/mol)	Gibbs energy of reaction (kJ/mol)
Cc1ccc(C2OC2C(C)C)cc1 + O (water) → Cc1ccc(C(O)C(O)C(C)C)cc1	-81	-33
Cc1ccc(C2OC2C(C)C)cc1 + ClCl (chlorine) → Cc1ccc(C2OC2C(C)(C)Cl)cc1 + Cl (hydrogen chloride)	-134	-129